Computed tautomers (gas phase, 298.15 K, ±0.6 kcal/mol)

{"tautomer_a": "C=CC(OC(O)=CC(C)(C)C)Oc1ccccc1", "tautomer_b": "C=CC(OC(=O)CC(C)(C)C)Oc1ccccc1", "delta_h_a_to_b_kcal_per_mol": -27.9, "delta_g_a_to_b_kcal_per_mol": -27.8}
{"tautomer_a": "CCC#Cc1ccn[nH]1", "tautomer_b": "CCC#Cc1cc[nH]n1", "delta_h_a_to_b_kcal_per_mol": 1.1, "delta_g_a_to_b_kcal_per_mol": 1.1}